Reaction energies, computed (isolated molecules, 298.15 K, ±4 kJ/mol):

| reaction | type | reaction enthalpy (kJ/mol) | ΔG (kJ/mol) | log10 K |
| --- | --- | --- | --- | --- |
| C=COCC=Cc1ccc(C(F)(F)F)cc1 + BrBr -> C=COCC(Br)C(Br)c1ccc(C(F)(F)F)cc1 | addition of bromine to the C=C bond | -107.6 | -55.7 | 9.8 |
| C=COCC=Cc1ccc(C(F)(F)F)cc1 + C=CC=C -> FC(F)(F)c1ccc(C=CCOC2CC=CCC2)cc1 | Diels-Alder reaction with 1,3-butadiene | -157.1 | -93.6 | 16.4 |